Heats of reaction, calculated (isolated molecules, 298.15 K, machine-learned potential, ±3 kJ/mol):

reaction: type | heat of reaction (kJ/mol) | ΔG (kJ/mol) | log10 K
- CCc1cc(OC)n[nH]1 + chlorine, ClCl -> CCc1[nH]nc(OC)c1Cl + hydrogen chloride, Cl: chlorination of the aromatic ring | -110.7 | -108.8 | 19.1
- CCc1cc(OC)n[nH]1 + chlorine, ClCl -> COc1cc(C(C)Cl)[nH]n1 + hydrogen chloride, Cl: chlorination of a saturated carbon | -125.1 | -120.7 | 21.2
- CCc1cc(OC)n[nH]1 + nitric acid, O[N+](=O)[O-] -> CCc1[nH]nc(OC)c1[N+](=O)[O-] + water, O: nitration of the aromatic ring with nitric acid | -118.3 | -109.7 | 19.2
- CCc1cc(OC)n[nH]1 + chlorine, ClCl -> CCc1cc(OCCl)n[nH]1 + hydrogen chloride, Cl: chlorination of a saturated carbon | -124.5 | -121.5 | 21.3
- CCc1cc(OC)n[nH]1 + methane, C -> ethane, CC + COc1cc(C)[nH]n1: exchange of groups with methane | 9.2 | 4.3 | -0.7
- CCc1cc(S(C)(=O)=O)[nH]n1 + chlorine, ClCl -> CS(=O)(=O)c1cc(CCCl)n[nH]1 + hydrogen chloride, Cl: chlorination of a saturated carbon | -120.7 | -116.8 | 20.5
- CCc1cc(S(C)(=O)=O)[nH]n1 + chlorine, ClCl -> CCc1n[nH]c(S(C)(=O)=O)c1Cl + hydrogen chloride, Cl: chlorination of the aromatic ring | -109.3 | -106.5 | 18.7
- CCc1cc(S(C)(=O)=O)[nH]n1 + nitric acid, O[N+](=O)[O-] -> CCc1n[nH]c(S(C)(=O)=O)c1[N+](=O)[O-] + water, O: nitration of the aromatic ring with nitric acid | -107.7 | -98.0 | 17.2
- CCc1cc(S(C)(=O)=O)[nH]n1 + chlorine, ClCl -> CC(Cl)c1cc(S(C)(=O)=O)[nH]n1 + hydrogen chloride, Cl: chlorination of a saturated carbon | -123.9 | -120.4 | 21.1
- CCc1cc(SC)[nH]n1 + chlorine, ClCl -> CCc1n[nH]c(SC)c1Cl + hydrogen chloride, Cl: chlorination of the aromatic ring | -116.0 | -113.4 | 19.9
- CCc1cc(SC)[nH]n1 + chlorine, ClCl -> CSc1cc(CCCl)n[nH]1 + hydrogen chloride, Cl: chlorination of a saturated carbon | -117.1 | -113.1 | 19.8
- CCc1cc(SC)[nH]n1 + nitric acid, O[N+](=O)[O-] -> CCc1n[nH]c(SC)c1[N+](=O)[O-] + water, O: nitration of the aromatic ring with nitric acid | -119.7 | -109.4 | 19.2
- CCc1cc(SC)[nH]n1 + hydrogen peroxide, OO -> CCc1cc(S(C)=O)[nH]n1 + water, O: oxidation of the sulfur atom with hydrogen peroxide | -206.3 | -198.9 | 34.8
- CCc1cc(SC)[nH]n1 + chlorine, ClCl -> CSc1cc(C(C)Cl)n[nH]1 + hydrogen chloride, Cl: chlorination of a saturated carbon | -122.7 | -118.3 | 20.7
- CCc1cc(SC)[nH]n1 + methane, C -> ethane, CC + CSc1cc(C)n[nH]1: exchange of groups with methane | 13.7 | 10.4 | -1.8
- CCc1cc([N+](=O)[O-])[nH]n1 + chlorine, ClCl -> O=[N+]([O-])c1cc(CCCl)n[nH]1 + hydrogen chloride, Cl: chlorination of a saturated carbon | -118.7 | -115.4 | 20.2
- CCc1cc([N+](=O)[O-])[nH]n1 + chlorine, ClCl -> CC(Cl)c1cc([N+](=O)[O-])[nH]n1 + hydrogen chloride, Cl: chlorination of a saturated carbon | -121.5 | -118.2 | 20.7
- CCc1cc([N+](=O)[O-])[nH]n1 + chlorine, ClCl -> CCc1n[nH]c([N+](=O)[O-])c1Cl + hydrogen chloride, Cl: chlorination of the aromatic ring | -100.7 | -98.6 | 17.3
- CCc1cc([N+](=O)[O-])[nH]n1 + 3 hydrogen, [H][H] -> CCc1cc(N)[nH]n1 + 2 water, O: reduction of the nitro group with hydrogen | -463.3 | -452.1 | 79.2
- CCc1cc([N+](=O)[O-])[nH]n1 + nitric acid, O[N+](=O)[O-] -> CCc1n[nH]c([N+](=O)[O-])c1[N+](=O)[O-] + water, O: nitration of the aromatic ring with nitric acid | -78.2 | -71.7 | 12.6
- CCc1cc([N+](=O)[O-])n[nH]1 + chlorine, ClCl -> CC(Cl)c1cc([N+](=O)[O-])n[nH]1 + hydrogen chloride, Cl: chlorination of a saturated carbon | -121.4 | -117.0 | 20.5
- CCc1cc([N+](=O)[O-])n[nH]1 + 3 hydrogen, [H][H] -> CCc1cc(N)n[nH]1 + 2 water, O: reduction of the nitro group with hydrogen | -472.7 | -459.4 | 80.5
- CCc1cc([N+](=O)[O-])n[nH]1 + methane, C -> ethane, CC + Cc1cc([N+](=O)[O-])n[nH]1: exchange of groups with methane | 9.7 | 4.4 | -0.8
- CCc1cc([N+](=O)[O-])n[nH]1 + nitric acid, O[N+](=O)[O-] -> CCc1[nH]nc([N+](=O)[O-])c1[N+](=O)[O-] + water, O: nitration of the aromatic ring with nitric acid | -86.0 | -78.5 | 13.8
- CCc1cc([N+](=O)[O-])n[nH]1 + chlorine, ClCl -> CCc1[nH]nc([N+](=O)[O-])c1Cl + hydrogen chloride, Cl: chlorination of the aromatic ring | -96.8 | -94.2 | 16.5
- CCc1cc([N+](=O)[O-])n[nH]1 + chlorine, ClCl -> O=[N+]([O-])c1cc(CCCl)[nH]n1 + hydrogen chloride, Cl: chlorination of a saturated carbon | -120.4 | -115.9 | 20.3
- CN(C)c1cc(-c2ccccc2)n[nH]1 + nitric acid, O[N+](=O)[O-] -> CN(C)c1cc(-c2cccc([N+](=O)[O-])c2)n[nH]1 + water, O: nitration of the aromatic ring with nitric acid | -133.0 | -126.6 | 22.2
- CN(C)c1cc(-c2ccccc2)n[nH]1 + chlorine, ClCl -> CN(C)c1cc(-c2ccccc2Cl)n[nH]1 + hydrogen chloride, Cl: chlorination of the aromatic ring | -115.5 | -112.2 | 19.6
- CN(C)c1cc(-c2ccccc2)n[nH]1 + chlorine, ClCl -> CN(C)c1cc(-c2ccc(Cl)cc2)n[nH]1 + hydrogen chloride, Cl: chlorination of the aromatic ring | -124.9 | -122.9 | 21.5
- CN(C)c1cc(-c2ccccc2)n[nH]1 + chlorine, ClCl -> CN(CCl)c1cc(-c2ccccc2)n[nH]1 + hydrogen chloride, Cl: chlorination of a saturated carbon | -134.7 | -131.8 | 23.1
- CN(C)c1cc(-c2ccccc2)n[nH]1 + nitric acid, O[N+](=O)[O-] -> CN(C)c1cc(-c2ccc([N+](=O)[O-])cc2)n[nH]1 + water, O: nitration of the aromatic ring with nitric acid | -133.1 | -127.2 | 22.3
- CN(C)c1cc(Br)n[nH]1 + hydrogen chloride, Cl -> CN(C)c1cc(Cl)n[nH]1 + hydrogen bromide, Br: exchange of bromine for chlorine | 3.7 | 3.6 | -0.6
- CN(C)c1cc(Br)n[nH]1 + chlorine, ClCl -> CN(C)c1[nH]nc(Br)c1Cl + hydrogen chloride, Cl: chlorination of the aromatic ring | -103.0 | -100.3 | 17.6
- CN(C)c1cc(Br)n[nH]1 + chlorine, ClCl -> CN(CCl)c1cc(Br)n[nH]1 + hydrogen chloride, Cl: chlorination of a saturated carbon | -135.3 | -132.0 | 23.1
- CN(C)c1cc(Br)n[nH]1 + nitric acid, O[N+](=O)[O-] -> CN(C)c1[nH]nc(Br)c1[N+](=O)[O-] + water, O: nitration of the aromatic ring with nitric acid | -98.9 | -90.5 | 15.9
- CN(C)c1cc(C#N)[nH]n1 + nitric acid, O[N+](=O)[O-] -> CN(C)c1n[nH]c(C#N)c1[N+](=O)[O-] + water, O: nitration of the aromatic ring with nitric acid | -88.9 | -80.7 | 14.1
- CN(C)c1cc(C#N)[nH]n1 + chlorine, ClCl -> CN(C)c1n[nH]c(C#N)c1Cl + hydrogen chloride, Cl: chlorination of the aromatic ring | -99.1 | -96.0 | 16.8
- CN(C)c1cc(C#N)[nH]n1 + chlorine, ClCl -> CN(CCl)c1cc(C#N)[nH]n1 + hydrogen chloride, Cl: chlorination of a saturated carbon | -136.2 | -133.5 | 23.4
- CN(C)c1cc(C#N)[nH]n1 + methane, C -> hydrogen cyanide, C#N + Cc1cc(N(C)C)n[nH]1: exchange of groups with methane | 25.2 | 20.7 | -3.6
- CN(C)c1cc(C#N)[nH]n1 + water, O -> CN(C)c1cc(C(N)=O)[nH]n1: addition of water to the C≡N bond | -90.4 | -44.0 | 7.7